## Bond dissociation enthalpy by substituent, calculated (gas phase, 298.15 K, from a machine-learned potential, ±0.5 kcal/mol)

substituent	molecule	product	bond dissociation enthalpy (kcal/mol)
silyl	C[Si](C)(C)c1cccc([SiH3])c1	C[Si](C)(C)c1cc[c]c([SiH3])c1 + [H]	111.0
dimethylphosphino	CP(C)c1cccc([Si](C)(C)C)c1	CP(C)c1[c]ccc([Si](C)(C)C)c1 + [H]	111.1
vinyl	C=Cc1cccc([Si](C)(C)C)c1	C=Cc1[c]ccc([Si](C)(C)C)c1 + [H]	111.9
4-chlorophenyl	C[Si](C)(C)c1cccc(-c2ccc(Cl)cc2)c1	C[Si](C)(C)c1cc[c]c(-c2ccc(Cl)cc2)c1 + [H]	112.3
H	C[Si](C)(C)c1ccccc1	C[Si](C)(C)c1cc[c]cc1 + [H]	112.4
chloromethyl	C[Si](C)(C)c1cccc(CCl)c1	C[Si](C)(C)c1cc[c]c(CCl)c1 + [H]	112.9
methoxycarbonyl	COC(=O)c1cccc([Si](C)(C)C)c1	COC(=O)c1[c]ccc([Si](C)(C)C)c1 + [H]	113.4
carboxy	C[Si](C)(C)c1cccc(C(=O)O)c1	C[Si](C)(C)c1cc[c]c(C(=O)O)c1 + [H]	113.6
ethynyl	C#Cc1cccc([Si](C)(C)C)c1	C#Cc1[c]ccc([Si](C)(C)C)c1 + [H]	113.7
bromo	C[Si](C)(C)c1cccc(Br)c1	C[Si](C)(C)c1cc[c]c(Br)c1 + [H]	113.8

substituent	molecule	product	bond dissociation enthalpy (kcal/mol)
carbamoyl	NC(=O)c1cnc(C2CC2)nc1	NC(=O)c1[c]nc(C2CC2)nc1 + [H]	103.6
dimethylamino	CN(C)c1cnc(C2CC2)nc1	CN(C)c1[c]nc(C2CC2)nc1 + [H]	103.7
tert-butyl	CC(C)(C)c1cnc(C2CC2)nc1	CC(C)(C)c1[c]nc(C2CC2)nc1 + [H]	104.5
acetamido	CC(=O)Nc1cnc(C2CC2)nc1	CC(=O)Nc1[c]nc(C2CC2)nc1 + [H]	104.5
isopropyl	CC(C)c1cnc(C2CC2)nc1	CC(C)c1[c]nc(C2CC2)nc1 + [H]	104.8
hydroxy	Oc1cnc(C2CC2)nc1	Oc1[c]nc(C2CC2)nc1 + [H]	105.0
acetyl	CC(=O)c1cnc(C2CC2)nc1	CC(=O)c1[c]nc(C2CC2)nc1 + [H]	105.1
methylthio	CSc1cnc(C2CC2)nc1	CSc1[c]nc(C2CC2)nc1 + [H]	105.3
ethyl	CCc1cnc(C2CC2)nc1	CCc1[c]nc(C2CC2)nc1 + [H]	105.4
phenyl	c1ccc(-c2cnc(C3CC3)nc2)cc1	[c]1nc(C2CC2)ncc1-c1ccccc1 + [H]	105.6
methyl	Cc1cnc(C2CC2)nc1	Cc1[c]nc(C2CC2)nc1 + [H]	105.6
aminomethyl	NCc1cnc(C2CC2)nc1	NCc1[c]nc(C2CC2)nc1 + [H]	105.7
benzyl	c1ccc(Cc2cnc(C3CC3)nc2)cc1	[c]1nc(C2CC2)ncc1Cc1ccccc1 + [H]	105.8
hydroxymethyl	OCc1cnc(C2CC2)nc1	OCc1[c]nc(C2CC2)nc1 + [H]	105.9
formyl	O=Cc1cnc(C2CC2)nc1	O=Cc1[c]nc(C2CC2)nc1 + [H]	106.1
cyclopropyl	c1nc(C2CC2)ncc1C1CC1	[c]1nc(C2CC2)ncc1C1CC1 + [H]	106.1
vinyl	C=Cc1cnc(C2CC2)nc1	C=Cc1[c]nc(C2CC2)nc1 + [H]	106.1
trifluoromethyl	FC(F)(F)c1cnc(C2CC2)nc1	FC(F)(F)c1[c]nc(C2CC2)nc1 + [H]	106.7
acetoxy	CC(=O)Oc1cnc(C2CC2)nc1	CC(=O)Oc1[c]nc(C2CC2)nc1 + [H]	106.9
ethynyl	C#Cc1cnc(C2CC2)nc1	C#Cc1[c]nc(C2CC2)nc1 + [H]	107.0
carboxy	O=C(O)c1cnc(C2CC2)nc1	O=C(O)c1[c]nc(C2CC2)nc1 + [H]	107.2
methylsulfonyl	CS(=O)(=O)c1cnc(C2CC2)nc1	CS(=O)(=O)c1[c]nc(C2CC2)nc1 + [H]	107.4
chloro	Clc1cnc(C2CC2)nc1	Clc1[c]nc(C2CC2)nc1 + [H]	107.4
methoxycarbonyl	COC(=O)c1cnc(C2CC2)nc1	COC(=O)c1[c]nc(C2CC2)nc1 + [H]	108.0
nitro	O=[N+]([O-])c1cnc(C2CC2)nc1	O=[N+]([O-])c1[c]nc(C2CC2)nc1 + [H]	108.3

substituent	molecule	product	bond dissociation enthalpy (kcal/mol)
isopropyl	CC(C)CNC(=O)NCN	CC(C)CNC(=O)[N]CN + [H]	101.7
acetyl	CC(=O)CNC(=O)NCN	CC(=O)CNC(=O)[N]CN + [H]	102.0
ethyl	CCCNC(=O)NCN	CCCNC(=O)[N]CN + [H]	102.1
acetoxy	CC(=O)OCNC(=O)NCN	CC(=O)OCNC(=O)[N]CN + [H]	102.1
methyl	CCNC(=O)NCN	CCNC(=O)[N]CN + [H]	102.2
formyl	NCNC(=O)NCC=O	NC[N]C(=O)NCC=O + [H]	102.2
tert-butyl	CC(C)(C)CNC(=O)NCN	CC(C)(C)CNC(=O)[N]CN + [H]	102.2
H	CNC(=O)NCN	CNC(=O)[N]CN + [H]	102.5
vinyl	C=CCNC(=O)NCN	C=CCNC(=O)[N]CN + [H]	102.5
cyclopropyl	NCNC(=O)NCC1CC1	NC[N]C(=O)NCC1CC1 + [H]	102.8
amino	NCNC(=O)NCN	NC[N]C(=O)NCN + [H]	103.0
ethynyl	C#CCNC(=O)NCN	C#CCNC(=O)[N]CN + [H]	103.0
phenyl	NCNC(=O)NCc1ccccc1	NC[N]C(=O)NCc1ccccc1 + [H]	103.1
carboxy	NCNC(=O)NCC(=O)O	NC[N]C(=O)NCC(=O)O + [H]	103.1
mercapto	NCNC(=O)NCS	NC[N]C(=O)NCS + [H]	103.1
aminomethyl	NCCNC(=O)NCN	NCCNC(=O)[N]CN + [H]	103.2
methylthio	CSCNC(=O)NCN	CSCNC(=O)[N]CN + [H]	103.3
benzyl	NCNC(=O)NCCc1ccccc1	NC[N]C(=O)NCCc1ccccc1 + [H]	103.4
methoxycarbonyl	COC(=O)CNC(=O)NCN	COC(=O)CNC(=O)[N]CN + [H]	103.4
chloro	NCNC(=O)NCCl	NC[N]C(=O)NCCl + [H]	103.4
trifluoromethyl	NCNC(=O)NCC(F)(F)F	NC[N]C(=O)NCC(F)(F)F + [H]	103.9
hydroxy	NCNC(=O)NCO	NC[N]C(=O)NCO + [H]	103.9
hydroxymethyl	NCNC(=O)NCCO	NC[N]C(=O)NCCO + [H]	104.1
carbamoyl	NCNC(=O)NCC(N)=O	NC[N]C(=O)NCC(N)=O + [H]	104.1
cyano	N#CCNC(=O)NCN	N#CCNC(=O)[N]CN + [H]	104.4
methoxy	COCNC(=O)NCN	COCNC(=O)[N]CN + [H]	104.7
fluoro	NCNC(=O)NCF	NC[N]C(=O)NCF + [H]	104.7
nitro	NCNC(=O)NC[N+](=O)[O-]	NC[N]C(=O)NC[N+](=O)[O-] + [H]	104.8
acetamido	CC(=O)NCNC(=O)NCN	CC(=O)NCNC(=O)[N]CN + [H]	104.9
methylsulfonyl	CS(=O)(=O)CNC(=O)NCN	CS(=O)(=O)CNC(=O)[N]CN + [H]	105.1
dimethylamino	CN(C)CNC(=O)NCN	CN(C)CNC(=O)[N]CN + [H]	105.3
bromo	NCNC(=O)NCBr	NC[N]C(=O)NCBr + [H]	106.2